Calculated enthalpies of homolysis of CC(O)CCCl (gas phase, 298.15 K, ±0.4 kcal/mol):

bond	radicals formed	enthalpy of homolysis (kcal/mol)
O-H	CC([O])CCCl + hydrogen atom, [H]	106.0
C-H	[CH2]C(O)CCCl + hydrogen atom, [H]	102.2
C-H	CC(O)[CH]CCl + hydrogen atom, [H]	99.2
C-H	CC(O)C[CH]Cl + hydrogen atom, [H]	97.5
C-O	C[CH]CCCl + hydroxyl radical, [OH]	96.5
C-H	C[C](O)CCCl + hydrogen atom, [H]	94.2
C-C	[CH2]C(C)O + [CH2]Cl	90.0
C-C	methyl radical, [CH3] + O[CH]CCCl	87.1
C-C	C[CH]O + [CH2]CCl	86.9
C-Cl	[CH2]CC(C)O + chlorine atom, [Cl]	85.0